Molecules relaxed and distorted: computed positions (bohr); atoms in the order of the SMILES, hydrogens last

## OC[C@@H]1CC[C@@H](c2ccc(Cl)cc2)CC1

Relaxed:
| atom | x (bohr) | y (bohr) | z (bohr) |
| --- | --- | --- | --- |
| O1 | 0.881 | -3.337 | 8.222 |
| C2 | -1.301 | -2.497 | 6.896 |
| C3 | -0.455 | -1.122 | 4.535 |
| C4 | -2.720 | 0.026 | 3.169 |
| C5 | -1.923 | 1.400 | 0.767 |
| C6 | -0.459 | -0.348 | -1.017 |
| C7 | 0.289 | 0.977 | -3.423 |
| C8 | -0.628 | 0.158 | -5.752 |
| C9 | 0.039 | 1.365 | -7.992 |
| C10 | 1.651 | 3.426 | -7.894 |
| Cl11 | 2.498 | 4.947 | -10.668 |
| C12 | 2.598 | 4.289 | -5.604 |
| C13 | 1.910 | 3.061 | -3.390 |
| C14 | 1.816 | -1.484 | 0.362 |
| C15 | 1.010 | -2.859 | 2.762 |
| H16 | 0.346 | -4.267 | 9.680 |
| H17 | -2.496 | -4.103 | 6.366 |
| H18 | -2.422 | -1.224 | 8.080 |
| H19 | 0.802 | 0.414 | 5.128 |
| H20 | -3.726 | 1.320 | 4.422 |
| H21 | -4.046 | -1.488 | 2.677 |
| H22 | -0.723 | 3.007 | 1.267 |
| H23 | -3.570 | 2.167 | -0.210 |
| H24 | -1.718 | -1.910 | -1.533 |
| H25 | -1.889 | -1.450 | -5.825 |
| H26 | -0.682 | 0.718 | -9.788 |
| H27 | 3.854 | 5.897 | -5.567 |
| H28 | 2.657 | 3.742 | -1.613 |
| H29 | 3.137 | 0.030 | 0.850 |
| H30 | 2.823 | -2.766 | -0.901 |
| H31 | 2.648 | -3.631 | 3.739 |
| H32 | -0.205 | -4.459 | 2.256 |

0.0544 hartree higher:
| atom | x (bohr) | y (bohr) | z (bohr) |
| --- | --- | --- | --- |
| O1 | 0.903 | -3.195 | 8.289 |
| C2 | -1.250 | -2.434 | 6.907 |
| C3 | -0.589 | -1.062 | 4.604 |
| C4 | -2.832 | 0.059 | 3.197 |
| C5 | -1.876 | 1.423 | 0.808 |
| C6 | -0.434 | -0.411 | -0.988 |
| C7 | 0.269 | 0.990 | -3.427 |
| C8 | -0.625 | 0.115 | -5.841 |
| C9 | -0.039 | 1.240 | -8.037 |
| C10 | 1.755 | 3.463 | -7.861 |
| Cl11 | 2.407 | 5.027 | -10.601 |
| C12 | 2.633 | 4.237 | -5.526 |
| C13 | 1.903 | 2.994 | -3.311 |
| C14 | 1.743 | -1.486 | 0.315 |
| C15 | 1.005 | -2.844 | 2.848 |
| H16 | 0.365 | -4.367 | 9.718 |
| H17 | -2.538 | -4.037 | 6.358 |
| H18 | -2.437 | -1.180 | 8.160 |
| H19 | 0.788 | 0.472 | 5.288 |
| H20 | -3.589 | 1.399 | 4.372 |
| H21 | -4.066 | -1.482 | 2.720 |
| H22 | -0.722 | 2.907 | 1.196 |
| H23 | -3.734 | 2.250 | -0.248 |
| H24 | -1.575 | -1.955 | -1.516 |
| H25 | -1.827 | -1.504 | -5.900 |
| H26 | -0.830 | 0.786 | -9.765 |
| H27 | 3.796 | 5.890 | -5.633 |
| H28 | 2.696 | 3.638 | -1.587 |
| H29 | 3.163 | -0.042 | 0.865 |
| H30 | 2.842 | -2.790 | -0.848 |
| H31 | 2.619 | -3.692 | 3.843 |
| H32 | -0.333 | -4.373 | 2.182 |

## CC(=O)O[C@H]1CC[C@H](C(F)(F)F)C1=O

Relaxed:
| atom | x (bohr) | y (bohr) | z (bohr) |
| --- | --- | --- | --- |
| C1 | -4.551 | 1.958 | 5.114 |
| C2 | -2.805 | 0.875 | 3.175 |
| O3 | -3.133 | -1.053 | 2.009 |
| O4 | -0.759 | 2.361 | 2.844 |
| C5 | 0.939 | 1.547 | 0.923 |
| C6 | 2.509 | -0.792 | 1.505 |
| C7 | 3.194 | -1.800 | -1.126 |
| C8 | 0.787 | -1.416 | -2.686 |
| C9 | 1.236 | -1.268 | -5.490 |
| F10 | -0.904 | -1.177 | -6.800 |
| F11 | 2.535 | -3.290 | -6.302 |
| F12 | 2.602 | 0.776 | -6.104 |
| C13 | -0.388 | 0.985 | -1.594 |
| O14 | -1.993 | 2.281 | -2.532 |
| H15 | -6.007 | 0.589 | 5.561 |
| H16 | -5.412 | 3.661 | 4.342 |
| H17 | -3.505 | 2.488 | 6.801 |
| H18 | 2.163 | 3.173 | 0.592 |
| H19 | 4.167 | -0.355 | 2.636 |
| H20 | 1.359 | -2.164 | 2.512 |
| H21 | 3.800 | -3.759 | -1.090 |
| H22 | 4.724 | -0.683 | -1.941 |
| H23 | -0.560 | -2.940 | -2.344 |

0.1342 hartree higher:
| atom | x (bohr) | y (bohr) | z (bohr) |
| --- | --- | --- | --- |
| C1 | -4.418 | 2.042 | 5.195 |
| C2 | -2.976 | 0.951 | 2.999 |
| O3 | -3.145 | -1.218 | 2.037 |
| O4 | -0.799 | 2.365 | 2.716 |
| C5 | 0.864 | 1.584 | 0.986 |
| C6 | 2.319 | -0.785 | 1.332 |
| C7 | 3.150 | -1.765 | -1.049 |
| C8 | 0.871 | -1.403 | -2.701 |
| C9 | 1.143 | -1.093 | -5.379 |
| F10 | -0.913 | -1.390 | -6.770 |
| F11 | 2.635 | -3.345 | -6.080 |
| F12 | 2.716 | 0.871 | -6.349 |
| C13 | -0.383 | 0.933 | -1.734 |
| O14 | -1.959 | 2.350 | -2.777 |
| H15 | -6.260 | 0.263 | 5.314 |
| H16 | -5.346 | 3.526 | 4.311 |
| H17 | -3.640 | 2.407 | 6.828 |
| H18 | 2.193 | 3.220 | 0.862 |
| H19 | 4.011 | -0.314 | 2.426 |
| H20 | 1.305 | -2.066 | 2.370 |
| H21 | 3.757 | -3.775 | -0.938 |
| H22 | 4.724 | -0.941 | -1.691 |
| H23 | -0.901 | -2.748 | -2.353 |